Conformers, calculated (isolated molecules, atoms numbered as in the SMILES, hydrogens last, machine-learned potential, ±0.4 kJ/mol)

C=C[C@@H]1CN[C@@](N)([N+](=O)[O-])[C@@H](CCO)OC1:

conformer,shape,relative energy (kJ/mol)
1,C1-C2-C3-C4 -125°; N5-C6-N7-H24 179°; N5-C6-N8-O9 5°; C6-C11-C12-C13 -176°; C11-C12-C13-O14 60°,0.0
2,C1-C2-C3-C4 -123°; N5-C6-N7-H24 -165°; N5-C6-N8-O9 77°; C6-C11-C12-C13 -50°; C11-C12-C13-O14 -52°; hydrogen bond N7-H···O14 2.08 Å,7.4
3,C1-C2-C3-C4 137°; N5-C6-N7-H24 43°; N5-C6-N8-O9 -152°; C6-C11-C12-C13 -173°; C11-C12-C13-O14 63°; hydrogen bond N5-H···O10 2.06 Å,7.4
4,C1-C2-C3-C4 -108°; N5-C6-N7-H24 166°; N5-C6-N8-O9 37°; C6-C11-C12-C13 -180°; C11-C12-C13-O14 -78°; hydrogen bond O14-H···O15 2.02 Å,8.4
5,C1-C2-C3-C4 118°; N5-C6-N7-H24 47°; N5-C6-N8-O9 21°; C6-C11-C12-C13 -178°; C11-C12-C13-O14 58°,9.6

C=C[C@@H]1CN[C@@](N)([N+](=O)[O-])[C@H](CCO)OC1:

conformer,shape,relative energy (kJ/mol)
1,C1-C2-C3-C4 -103°; N5-C6-N7-H24 51°; N5-C6-N8-O9 92°; C6-C11-C12-C13 65°; C11-C12-C13-O14 -76°; hydrogen bond N7-H···O14 2.12 Å,0.0
2,C1-C2-C3-C4 -101°; N5-C6-N7-H24 57°; N5-C6-N8-O9 67°; C6-C11-C12-C13 167°; C11-C12-C13-O14 177°,4.9
3,C1-C2-C3-C4 -103°; N5-C6-N7-H24 59°; N5-C6-N8-O9 -107°; C6-C11-C12-C13 -79°; C11-C12-C13-O14 94°; hydrogen bond N7-H···O14 1.91 Å,6.8
4,C1-C2-C3-C4 -22°; N5-C6-N7-H24 56°; N5-C6-N8-O9 69°; C6-C11-C12-C13 166°; C11-C12-C13-O14 177°,7.4
5,C1-C2-C3-C4 13°; N5-C6-N7-H24 49°; N5-C6-N8-O9 52°; C6-C11-C12-C13 176°; C11-C12-C13-O14 -60°,9.6